Computed electron affinities of radicals (isolated molecules, 298.15 K, ±0.5 kcal/mol)

radical: anion, electron affinity (kcal/mol)
CNC(=O)N[CH]C(C)=O: CNC(=O)N[CH-]C(C)=O, 44.0
C[N]C(=O)NCC(C)(C)C: C[N-]C(=O)NCC(C)(C)C, 53.6
CNC(=O)[N]CC(C)(C)C: CNC(=O)[N-]CC(C)(C)C, 55.2
C[N]C(=O)NCCN: C[N-]C(=O)NCCN, 55.9
C[N]C(=O)NCCc1ccccc1: C[N-]C(=O)NCCc1ccccc1, 57.4
CNC(=O)[N]CCN: CNC(=O)[N-]CCN, 57.7
CNC(=O)[N]CCc1ccccc1: CNC(=O)[N-]CCc1ccccc1, 58.0
[CH2]C(=O)CNC(=O)NC: [CH2-]C(=O)CNC(=O)NC, 58.1
C[N]C(=O)NCC(C)=O: C[N-]C(=O)NCC(C)=O, 59.9
C[N]C(=O)NCCO: C[N-]C(=O)NCCO, 61.5
C[N]C(=O)NCF: C[N-]C(=O)NCF, 62.2
CNC(=O)[N]CCO: CNC(=O)[N-]CCO, 62.6
CNC(=O)[N]CF: CNC(=O)[N-]CF, 63.6
CNC(=O)[N]CC(C)=O: CNC(=O)[N-]CC(C)=O, 64.1